**Proton affinities of CN(C)c1ccncc1C(C)(C)C, computed (isolated molecules, 298.15 K, machine-learned potential, ±0.02 eV)**

| ion formed | atom | proton affinity (eV) |
| --- | --- | --- |
| CN(C)c1cc[nH+]cc1C(C)(C)C | N | 10.182 |
| C[NH+](C)c1ccncc1C(C)(C)C | N | 9.728 |